Bond dissociation enthalpies of CC(=O)Nc1cc(C(F)(F)F)[nH]n1, calculated (isolated molecules, 298.15 K, machine-learned potential, ±2 kJ/mol)

bond,radicals formed,bond dissociation enthalpy (kJ/mol)
C-N,acetyl radical (C[C]=O) + [NH]c1cc(C(F)(F)F)[nH]n1,359
C-C,methyl radical ([CH3]) + O=[C]Nc1cc(C(F)(F)F)[nH]n1,375
C-H,[CH2]C(=O)Nc1cc(C(F)(F)F)[nH]n1 + hydrogen atom ([H]),410
N-H,CC(=O)NC1=N[N]C(C(F)(F)F)=C1 + hydrogen atom ([H]),411
N-H,CC(=O)[N]c1cc(C(F)(F)F)[nH]n1 + hydrogen atom ([H]),421
C-C,CC(=O)Nc1c[c][nH]n1 + F[C](F)F,479
C-N,CC([NH])=O + FC(F)(F)c1c[c]n[nH]1,491
C-H,CC(=O)Nc1[c]c(C(F)(F)F)[nH]n1 + hydrogen atom ([H]),513
C-F,CC(=O)Nc1cc([C](F)F)[nH]n1 + fluorine atom ([F]),515